Relaxed molecules, calculated positions (nm). Atoms in the order of the SMILES, hydrogens last

CN(C)/C=N/CCO:

20
CN(C)/C=N/CCO
C 0.1400 0.1315 0.1167
N 0.1151 -0.0108 0.1212
C 0.2317 -0.0953 0.1347
C 0.0084 -0.0589 0.0511
N -0.0784 0.0159 -0.0047
C -0.1907 -0.0502 -0.0686
C -0.2057 0.0059 -0.2088
O -0.2188 0.1465 -0.2052
H 0.2110 0.1573 0.1951
H 0.1807 0.1624 0.0200
H 0.0467 0.1848 0.1326
H 0.3015 -0.0826 0.0513
H 0.2840 -0.0713 0.2272
H 0.2010 -0.1995 0.1385
H 0.0022 -0.1681 0.0499
H -0.2815 -0.0277 -0.0124
H -0.1788 -0.1594 -0.0728
H -0.2952 -0.0338 -0.2565
H -0.1189 -0.0232 -0.2689
H -0.1542 0.1762 -0.1402

Bonds of each atom but hydrogen, with their lengths:
C1: N2 0.1445, H9 0.1089, H10 0.1094, H11 0.1086
N2: C1 0.1445, C3 0.1446, C4 0.1364
C3: N2 0.1446, H12 0.1095, H13 0.1089, H14 0.1087
C4: N2 0.1364, N5 0.1274, H15 0.1094
N5: C4 0.1274, C6 0.1451
C6: N5 0.1451, C7 0.1518, H16 0.1091, H17 0.1099
C7: C6 0.1518, O8 0.1413, H18 0.1089, H19 0.1095
O8: C7 0.1413, H20 0.0963

Double bond: C4=N5

C=C(O)CBr:

10
C=C(O)CBr
C -0.1028 0.1136 -0.0233
C 0.0065 0.0416 0.0016
O 0.1207 0.1013 0.0457
C 0.0147 -0.1042 -0.0261
Br 0.0735 -0.2016 0.1336
H -0.1911 0.0658 -0.0625
H -0.1034 0.2202 -0.0065
H 0.1736 0.0356 0.0923
H -0.0815 -0.1454 -0.0538
H 0.0898 -0.1270 -0.1011

Bonds of each atom but hydrogen, with their lengths:
C1: C2 0.1332, H6 0.1078, H7 0.1079
C2: C1 0.1332, O3 0.1362, C4 0.1486
O3: C2 0.1362, H8 0.0964
C4: C2 0.1486, Br5 0.1961, H9 0.1083, H10 0.1086
Br5: C4 0.1961

Double bond: C1=C2